Distorted molecules: computed forces (kcal/mol/Å, ±0.2) and positions (Å); atoms in the order of the SMILES, hydrogens last

CC(C)C[C@@H](N)Cc1ccccc1

Energy above the relaxed shape: 258.2 kcal/mol

32
forces, positions
C -87.9 -2.8 -149.5 -0.130 0.245 3.528
C -82.8 31.0 82.8 -1.248 -0.646 2.579
C 27.1 6.1 -62.8 -2.682 -0.550 3.479
C 372.7 292.4 169.3 -1.670 -0.341 1.153
C -98.2 -47.0 49.9 -0.301 -0.222 0.228
N 32.6 -132.7 -141.8 0.206 -1.503 0.388
C -11.5 65.2 -42.4 -0.558 0.311 -1.065
C -70.1 214.6 234.9 0.681 0.272 -1.968
C -86.1 -149.4 -101.7 0.766 -0.459 -2.953
C -61.6 -215.7 -164.9 1.871 -0.225 -3.639
C 137.1 90.5 -98.6 2.862 0.530 -3.440
C -126.5 -146.4 19.1 2.671 1.595 -2.562
C 64.9 26.0 -21.8 1.544 1.413 -1.729
H 38.4 23.7 -21.3 0.723 -0.040 2.986
H 37.5 -9.8 18.1 -0.654 1.221 3.337
H -13.0 -23.3 76.8 0.055 -0.101 4.454
H 26.3 -55.2 10.0 -1.092 -1.660 2.604
H 9.8 -61.6 5.8 -3.003 0.597 3.494
H -19.6 12.8 -10.4 -2.402 -1.010 4.450
H 18.8 34.5 42.7 -3.388 -1.225 2.816
H 2.3 -58.2 -4.0 -1.905 0.882 1.224
H -285.0 -145.9 -161.4 -2.372 -0.619 0.744
H 44.5 68.6 56.0 0.494 0.317 0.528
H -55.9 11.6 69.7 1.060 -1.640 -0.448
H 49.6 18.0 48.9 -0.563 -2.081 -0.229
H 32.0 -28.1 -28.3 -1.040 1.343 -0.781
H -42.0 -31.7 -7.7 -1.263 -0.114 -1.706
H 60.1 56.8 16.5 -0.098 -1.309 -3.238
H 44.4 47.2 12.6 1.730 -1.084 -4.447
H -47.2 1.2 84.7 3.686 0.560 -4.464
H 120.2 134.0 16.9 3.427 2.147 -2.645
H -31.0 -26.5 2.1 1.551 2.247 -0.999

Nc1ccc(N(CC(=O)O)C(=O)O)cc1

Energy above the relaxed shape: 13.7 kcal/mol

25
forces, positions
N -0.1 -0.2 0.2 -3.329 0.068 -2.598
C 0.2 0.2 0.1 -2.318 -0.055 -1.645
C 0.2 -0.4 -0.1 -1.867 -1.315 -1.246
C -0.2 0.1 0.1 -0.820 -1.433 -0.343
C 0.0 0.2 -0.9 -0.204 -0.298 0.170
N 3.9 3.5 -1.9 0.896 -0.443 1.072
C -3.5 -37.4 0.6 2.232 -0.537 0.543
C -87.2 187.1 35.4 2.929 0.713 0.327
O 52.3 -115.7 -21.7 2.361 1.883 0.556
O 45.3 -28.4 -16.9 4.136 0.679 -0.108
C 0.8 1.9 2.6 0.794 -0.213 2.409
O -1.0 -0.9 -1.0 1.733 -0.200 3.175
O 1.2 -0.6 -0.5 -0.484 -0.027 2.799
C 0.7 1.7 0.6 -0.645 0.961 -0.224
C -0.6 -0.6 -0.5 -1.694 1.081 -1.121
H 0.1 0.4 0.1 -3.953 -0.720 -2.646
H 0.0 -0.3 -0.1 -3.835 0.937 -2.556
H -0.1 0.1 0.0 -2.339 -2.204 -1.645
H 0.0 -0.1 -0.1 -0.483 -2.409 -0.024
H -1.5 -5.8 0.0 2.202 -1.045 -0.418
H -1.7 -6.6 1.1 2.863 -1.111 1.218
H -9.3 2.5 3.4 4.495 1.569 -0.208
H 0.1 0.0 -0.5 -0.432 0.111 3.752
H 0.4 -0.7 -0.2 -0.154 1.838 0.173
H 0.0 -0.2 0.1 -2.031 2.063 -1.428